A distorted molecule, calculated positions (bohr) and forces (hartree/bohr, ±0.00018). Atoms in the order of the SMILES, hydrogens last

# C=C(C)[C@H](O)[C@H](O)CC=O

Energy above the relaxed shape: 0.0133 hartree

atom x y z Fx Fy Fz
C1 -0.759 -1.880 4.337 -0.0396 0.0500 -0.0230
C2 -0.822 0.230 2.859 0.0025 -0.0314 0.0224
C3 -3.081 1.887 2.702 -0.0184 -0.0004 0.0446
C4 1.512 0.909 1.371 -0.0087 0.0091 0.0304
O5 1.339 3.464 0.754 0.0303 0.0255 -0.0296
C6 1.813 -0.632 -0.921 -0.0009 -0.0257 -0.0290
O7 4.029 0.312 -2.119 -0.0068 0.0069 0.0091
C8 -0.497 -0.558 -2.715 0.0088 0.0105 0.0035
C9 -0.096 -1.829 -5.209 0.0231 -0.0244 0.0116
O10 1.890 -2.873 -5.800 -0.0174 0.0143 0.0009
H11 -2.428 -2.446 5.355 -0.0004 -0.0018 0.0024
H12 0.837 -2.971 4.432 0.0374 -0.0263 0.0046
H13 -3.716 2.181 0.849 -0.0095 0.0012 -0.0285
H14 -4.705 1.112 3.893 0.0225 0.0076 -0.0173
H15 -2.687 3.790 3.428 0.0026 -0.0052 -0.0005
H16 3.143 0.612 2.617 0.0012 -0.0028 -0.0044
H17 2.791 3.817 -0.427 -0.0286 -0.0072 0.0233
H18 2.111 -2.608 -0.386 0.0006 0.0003 0.0017
H19 4.187 -0.641 -3.629 0.0049 -0.0081 -0.0138
H20 -0.917 1.407 -3.135 -0.0027 0.0070 -0.0007
H21 -2.216 -1.306 -1.838 0.0036 -0.0024 -0.0001
H22 -1.747 -1.989 -6.424 -0.0045 0.0033 -0.0075